## Reaction thermochemistry, computed (isolated molecules, 298.15 K, machine-learned potential, ±3 kJ/mol)

| reaction | type | heat of reaction (kJ/mol) |
| --- | --- | --- |
| C=COc1ccccc1 + chlorine (ClCl) -> C=COc1cccc(Cl)c1 + hydrogen chloride (Cl) | chlorination of the aromatic ring | -122.2 |